## Computed bond strengths of NCc1cnccc1S (gas phase, 298.15 K, machine-learned potential, ±2 kJ/mol)

{"bond": "C-N", "radicals_formed": "amino radical, [NH2] + [CH2]c1cnccc1S", "bond_dissociation_enthalpy_kj_per_mol": 315}
{"bond": "C-H", "radicals_formed": "N[CH]c1cnccc1S + hydrogen atom, [H]", "bond_dissociation_enthalpy_kj_per_mol": 345}
{"bond": "S-H", "radicals_formed": "NCc1cnccc1[S] + hydrogen atom, [H]", "bond_dissociation_enthalpy_kj_per_mol": 358}
{"bond": "C-S", "radicals_formed": "NCc1[c]ccnc1 + sulfanyl radical, [SH]", "bond_dissociation_enthalpy_kj_per_mol": 377}
{"bond": "C-C", "radicals_formed": "[CH2]N + Sc1[c]cncc1", "bond_dissociation_enthalpy_kj_per_mol": 412}
{"bond": "N-H", "radicals_formed": "[NH]Cc1cnccc1S + hydrogen atom, [H]", "bond_dissociation_enthalpy_kj_per_mol": 426}
{"bond": "C-H", "radicals_formed": "NCc1[c]nccc1S + hydrogen atom, [H]", "bond_dissociation_enthalpy_kj_per_mol": 447}
{"bond": "C-H", "radicals_formed": "NCc1cn[c]cc1S + hydrogen atom, [H]", "bond_dissociation_enthalpy_kj_per_mol": 450}
{"bond": "C-H", "radicals_formed": "NCc1cnc[c]c1S + hydrogen atom, [H]", "bond_dissociation_enthalpy_kj_per_mol": 476}